**Calculated vibrations (gas phase, harmonic)**

**CN1c2nsnc2[C@@H](C[C@@H]2CCCC[C@@]2(CCO)B(O)O)[C@H]1Cl, C14H23BClN3O3S**

Vibrational wavenumbers, cm⁻¹: 19, 29, 42, 56, 67, 75, 87, 125, 142, 148, 161, 172, 184, 200, 212, 225, 240, 247, 256, 286, 301, 322, 331, 341, 362, 376, 402, 435, 448, 464, 502, 521, 546, 559, 582, 591, 619, 639, 673, 694, 712, 762, 764, 781, 793, 798, 803, 826, 851, 864, 879, 901, 917, 947, 963, 969, 995, 1012, 1022, 1033, 1065, 1070, 1079, 1101, 1112, 1117, 1124, 1145, 1151, 1154, 1165, 1175, 1214, 1220, 1240, 1254, 1258, 1276, 1288, 1294, 1300, 1309, 1323, 1328, 1340, 1356, 1365, 1370, 1375, 1390, 1393, 1396, 1410, 1411, 1426, 1434, 1455, 1456, 1479, 1486, 1489, 1492, 1500, 1501, 1507, 1509, 1534, 1544, 1626, 3000, 3011, 3013, 3019, 3022, 3022, 3027, 3034, 3036, 3054, 3059, 3065, 3068, 3070, 3077, 3082, 3086, 3105, 3115, 3161, 3650, 3843, 3863
Zero-point energy: 239.8 kcal/mol
Entropy at 298.15 K (vibrations below 60 cm^-1 counted as 60): 657.5 J/(mol K)
Rotational constants (GHz): 0.317, 0.156, 0.140

**CN1c2nsnc2[C@@H](C[C@@H]2CCCC[C@]2(CCO)B(O)O)[C@H]1Cl, C14H23BClN3O3S**

Vibrational wavenumbers, cm⁻¹: 7, 36, 44, 57, 64, 81, 97, 131, 133, 148, 156, 163, 174, 179, 209, 224, 226, 246, 265, 284, 289, 316, 344, 371, 386, 406, 436, 448, 461, 480, 502, 518, 534, 561, 571, 586, 594, 605, 622, 652, 705, 737, 762, 771, 787, 795, 805, 832, 840, 869, 889, 905, 933, 956, 968, 986, 1008, 1014, 1025, 1047, 1061, 1068, 1087, 1098, 1113, 1126, 1142, 1148, 1155, 1159, 1181, 1191, 1206, 1214, 1241, 1244, 1258, 1272, 1283, 1290, 1296, 1310, 1317, 1319, 1340, 1356, 1363, 1371, 1379, 1382, 1394, 1398, 1407, 1409, 1431, 1439, 1451, 1460, 1478, 1489, 1492, 1494, 1495, 1496, 1508, 1512, 1528, 1552, 1633, 2989, 2995, 3015, 3024, 3026, 3032, 3034, 3035, 3037, 3039, 3051, 3069, 3071, 3081, 3083, 3098, 3117, 3118, 3145, 3154, 3634, 3829, 3840
Zero-point energy: 239.9 kcal/mol
Entropy at 298.15 K (vibrations below 60 cm^-1 counted as 60): 658.3 J/(mol K)
Rotational constants (GHz): 0.336, 0.143, 0.126

**CNC#C[C@@H](NCc1cocn1)B(O)O, C8H12BN3O3**

Vibrational wavenumbers, cm⁻¹: 14, 35, 44, 56, 70, 73, 113, 138, 150, 167, 221, 265, 322, 341, 371, 412, 423, 458, 491, 554, 591, 608, 630, 654, 676, 740, 760, 776, 802, 823, 863, 870, 928, 955, 1000, 1034, 1044, 1050, 1074, 1090, 1139, 1149, 1156, 1182, 1191, 1236, 1260, 1286, 1299, 1334, 1360, 1363, 1398, 1462, 1473, 1476, 1492, 1502, 1507, 1528, 1562, 1649, 2291, 3007, 3015, 3027, 3065, 3112, 3149, 3283, 3298, 3520, 3589, 3749, 3842
Zero-point energy: 133.9 kcal/mol
Entropy at 298.15 K (vibrations below 60 cm^-1 counted as 60): 535.0 J/(mol K)
Rotational constants (GHz): 0.840, 0.292, 0.226

**CNC#C[C@@H]1[C@@H](C(C)=O)C[C@H](N)C[C@H]1S(=O)(=O)COC, C13H22N2O4S**

Vibrational wavenumbers, cm⁻¹: 25, 36, 38, 50, 51, 62, 76, 99, 103, 122, 150, 167, 172, 187, 193, 200, 216, 226, 248, 258, 269, 297, 313, 351, 367, 394, 409, 426, 448, 452, 476, 510, 518, 544, 553, 562, 600, 658, 679, 749, 798, 808, 842, 854, 881, 905, 934, 938, 966, 981, 1019, 1031, 1041, 1052, 1067, 1094, 1114, 1142, 1148, 1154, 1158, 1161, 1185, 1186, 1188, 1229, 1232, 1254, 1266, 1268, 1293, 1300, 1303, 1332, 1337, 1361, 1374, 1378, 1383, 1388, 1394, 1407, 1419, 1455, 1464, 1470, 1475, 1485, 1485, 1488, 1498, 1499, 1504, 1525, 1530, 1658, 1765, 2320, 2982, 3025, 3027, 3028, 3028, 3033, 3042, 3044, 3074, 3091, 3096, 3109, 3112, 3112, 3114, 3149, 3157, 3160, 3162, 3498, 3583, 3584
Zero-point energy: 221.1 kcal/mol
Entropy at 298.15 K (vibrations below 60 cm^-1 counted as 60): 662.0 J/(mol K)
Rotational constants (GHz): 0.360, 0.269, 0.195